**Proton affinities, calculated (gas phase, 298.15 K, from a machine-learned potential, ±2 kJ/mol)**

**CC(C)(C)c1ncns1**

ion formed: atom, proton affinity (kJ/mol)
CC(C)(C)c1[nH+]cns1: N, 900.1
CC(C)(C)c1nc[nH+]s1: N, 871.5

**CC(=O)C1CCC(C#N)C1**

CC(=[OH+])C1CCC(C#N)C1: O, 849.3
CC(=O)C1CCC(C#[NH+])C1: N, 843.4

**CN=CCC(C)(C)C**

C[NH+]=CCC(C)(C)C: N, 951.0

**C#Cc1ccc(C#N)nc1**

C#Cc1ccc(C#N)[nH+]c1: N, 867.2
C#Cc1ccc(C#[NH+])nc1: N, 799.7

**CCC(O)C(=O)OCC=O**

CCC(O)C(=[OH+])OCC=O: O, 844.2
CCC([OH2+])C(=O)OCC=O: O, 820.1
CCC(O)C(=O)[OH+]CC=O: O, 773.4

**O=C(Cc1ccccc1)Nc1cccc(O)c1**

Oc1cccc(NC(=[OH+])Cc2ccccc2)c1: O, 905.0
O=C(Cc1ccccc1)Nc1cccc([OH2+])c1: O, 769.0